Computed reaction thermochemistry (gas phase, 298.15 K, ±0.019 eV)

| reaction | type | heat of reaction (eV) |
| --- | --- | --- |
| FC(F)CCl + ClCl ⇌ FC(F)C(Cl)Cl + Cl | chlorination of a saturated carbon | -1.043 |
| FC(F)CCl ⇌ C=C(F)F + Cl | loss of hydrogen chloride | 0.705 |